**Electron affinities of radicals, calculated (isolated molecules, 298.15 K, from a machine-learned potential, ±0.02 eV)**

radical	anion	electron affinity (eV)
[S][SiH2]OCCc1ccccc1	[S-][SiH2]OCCc1ccccc1	3.206